Computed conformers (isolated molecules, atoms numbered as in the SMILES, hydrogens last, from a machine-learned potential, ±0.004 eV)

COc1c(CCO)ccc([C@@H](N)C(N)=O)c1C#N

conformer	shape	ΔE (eV)
1	C1-O2-C3-C4 100°; C3-C4-C5-C6 83°; C4-C5-C6-O7 63°; C5-C6-O7-H26 -68°; C9-C10-C11-N12 -30°; hydrogen bond N12-H···O15 2.24 Å	0.000
2	C1-O2-C3-C4 100°; C3-C4-C5-C6 -112°; C4-C5-C6-O7 59°; C5-C6-O7-H26 -71°; C9-C10-C11-N12 -34°	0.030
3	C1-O2-C3-C4 103°; C3-C4-C5-C6 82°; C4-C5-C6-O7 65°; C5-C6-O7-H26 -172°; C9-C10-C11-N12 115°	0.031
4	C1-O2-C3-C4 -104°; C3-C4-C5-C6 -79°; C4-C5-C6-O7 -179°; C5-C6-O7-H26 -176°; C9-C10-C11-N12 -46°	0.099
5	C1-O2-C3-C4 117°; C3-C4-C5-C6 -79°; C4-C5-C6-O7 -59°; C5-C6-O7-H26 -68°; C9-C10-C11-N12 -105°	0.099

COc1c(CCl)ccc(C=O)c1[N+](=O)[O-]

conformer	shape	ΔE (eV)
1	C1-O2-C3-C4 85°; C3-C4-C5-Cl6 -102°; C8-C9-C10-O11 4°; C9-C12-N13-O14 -114°	0.000
2	C1-O2-C3-C4 -89°; C3-C4-C5-Cl6 100°; C8-C9-C10-O11 174°; C9-C12-N13-O14 101°	0.050
3	C1-O2-C3-C4 88°; C3-C4-C5-Cl6 95°; C8-C9-C10-O11 3°; C9-C12-N13-O14 65°	0.065

COc1c(CN)c(O)cc(C(=O)N[C@@H]2CC[C@@H]2C(N)=O)c1NO

conformer	shape	ΔE (eV)
1	C1-O2-C3-C4 79°; C3-C4-C5-N6 -102°; C4-C5-N6-H29 -180°; C4-C7-O8-H31 177°; C9-C10-C11-O12 25°; hydrogen bond O23-H···O20 1.85 Å	0.000
2	C1-O2-C3-C4 97°; C3-C4-C5-N6 137°; C4-C5-N6-H29 -68°; C4-C7-O8-H31 22°; C9-C10-C11-O12 -148°; hydrogen bond O8-H···N6 1.84 Å; hydrogen bond N22-H···O12 2.00 Å	0.092
3	C1-O2-C3-C4 -148°; C3-C4-C5-N6 138°; C4-C5-N6-H29 174°; C4-C7-O8-H31 20°; C9-C10-C11-O12 124°; hydrogen bond O8-H···N6 1.80 Å; hydrogen bond N22-H···O20 2.16 Å; hydrogen bond O23-H···O12 1.88 Å	0.150
4	C1-O2-C3-C4 99°; C3-C4-C5-N6 -136°; C4-C5-N6-H29 69°; C4-C7-O8-H31 -21°; C9-C10-C11-O12 -147°; hydrogen bond O8-H···N6 1.83 Å; hydrogen bond N19-H···O12 2.13 Å; hydrogen bond N22-H···O12 2.00 Å	0.178
5	C1-O2-C3-C4 96°; C3-C4-C5-N6 108°; C4-C5-N6-H29 -59°; C4-C7-O8-H31 -178°; C9-C10-C11-O12 -133°; hydrogen bond O23-H···O12 1.89 Å	0.245

COc1c(CN)c(O)cc(C(=O)N[C@@H]2CC[C@H]2C(N)=O)c1NO

conformer	shape	ΔE (eV)
1	C1-O2-C3-C4 99°; C3-C4-C5-N6 -136°; C4-C5-N6-H29 -173°; C4-C7-O8-H31 -20°; C9-C10-C11-O12 -148°; hydrogen bond O8-H···N6 1.83 Å; hydrogen bond N19-H···O12 1.92 Å; hydrogen bond N22-H···O12 2.00 Å	0.000
2	C1-O2-C3-C4 84°; C3-C4-C5-N6 137°; C4-C5-N6-H29 173°; C4-C7-O8-H31 20°; C9-C10-C11-O12 20°; hydrogen bond O8-H···N6 1.83 Å; hydrogen bond N19-H···O12 1.89 Å	0.024
3	C1-O2-C3-C4 88°; C3-C4-C5-N6 -136°; C4-C5-N6-H29 -173°; C4-C7-O8-H31 -21°; C9-C10-C11-O12 136°; hydrogen bond O8-H···N6 1.85 Å; hydrogen bond N19-H···O12 1.88 Å; hydrogen bond O23-H···O12 2.19 Å	0.058
4	C1-O2-C3-C4 -83°; C3-C4-C5-N6 100°; C4-C5-N6-H29 65°; C4-C7-O8-H31 -179°; C9-C10-C11-O12 14°; hydrogen bond N19-H···O12 1.88 Å	0.085
5	C1-O2-C3-C4 139°; C3-C4-C5-N6 136°; C4-C5-N6-H29 -69°; C4-C7-O8-H31 21°; C9-C10-C11-O12 133°; hydrogen bond O8-H···N6 1.80 Å; hydrogen bond N19-H···O12 1.99 Å; hydrogen bond N22-H···O12 2.06 Å	0.137

COc1c(CN)ccc2c1C[C@@](OC)([N+](=O)[O-])O[C@@H](C#N)O2

conformer	shape	ΔE (eV)
1	C1-O2-C3-C4 95°; C3-C4-C5-N6 68°; C4-C5-N6-H28 175°; C11-C12-O13-C14 50°; C11-C12-N15-O16 -144°	0.000
2	C1-O2-C3-C4 -85°; C3-C4-C5-N6 91°; C4-C5-N6-H28 176°; C11-C12-O13-C14 -172°; C11-C12-N15-O16 71°	0.025
3	C1-O2-C3-C4 69°; C3-C4-C5-N6 158°; C4-C5-N6-H28 -69°; C11-C12-O13-C14 -177°; C11-C12-N15-O16 -28°	0.027
4	C1-O2-C3-C4 99°; C3-C4-C5-N6 -168°; C4-C5-N6-H28 72°; C11-C12-O13-C14 -169°; C11-C12-N15-O16 65°	0.028
5	C1-O2-C3-C4 80°; C3-C4-C5-N6 -94°; C4-C5-N6-H28 -57°; C11-C12-O13-C14 178°; C11-C12-N15-O16 -79°	0.029

COc1c(CN)ccc2c1C[C@@](OC)([N+](=O)[O-])O[C@H](C#N)O2

conformer	shape	ΔE (eV)
1	C1-O2-C3-C4 76°; C3-C4-C5-N6 150°; C4-C5-N6-H28 -68°; C11-C12-O13-C14 -179°; C11-C12-N15-O16 123°	0.000
2	C1-O2-C3-C4 78°; C3-C4-C5-N6 -120°; C4-C5-N6-H28 180°; C11-C12-O13-C14 -179°; C11-C12-N15-O16 125°	0.037
3	C1-O2-C3-C4 49°; C3-C4-C5-N6 55°; C4-C5-N6-H28 173°; C11-C12-O13-C14 -178°; C11-C12-N15-O16 133°	0.069
4	C1-O2-C3-C4 -87°; C3-C4-C5-N6 110°; C4-C5-N6-H28 61°; C11-C12-O13-C14 180°; C11-C12-N15-O16 -52°	0.090
5	C1-O2-C3-C4 -95°; C3-C4-C5-N6 -68°; C4-C5-N6-H28 59°; C11-C12-O13-C14 173°; C11-C12-N15-O16 -77°	0.135